**Conformers of OC[C@](CCl)(NC[C@]12CCC[C@@H]1C[C@H]1C[C@H]12)[C@H]1CCSC1 (computed, gas phase, atoms numbered as in the SMILES, hydrogens last, from a machine-learned potential, ±0.4 kJ/mol)**

{"conformer": "1", "shape": "H22-O1-C2-C3 30°; O1-C2-C3-C4 70°; C2-C3-C4-Cl5 -162°; C2-C3-N6-C7 -76°; C3-N6-C7-C8 171°; hydrogen bond O1-H···N6 2.04 Å", "relative_energy_kj_per_mol": 0.0}
{"conformer": "2", "shape": "H22-O1-C2-C3 -68°; O1-C2-C3-C4 83°; C2-C3-C4-Cl5 -63°; C2-C3-N6-C7 166°; C3-N6-C7-C8 171°; hydrogen bond N6-H···O1 2.17 Å", "relative_energy_kj_per_mol": 12.4}
{"conformer": "3", "shape": "H22-O1-C2-C3 -82°; O1-C2-C3-C4 39°; C2-C3-C4-Cl5 52°; C2-C3-N6-C7 52°; C3-N6-C7-C8 162°", "relative_energy_kj_per_mol": 14.7}
{"conformer": "4", "shape": "H22-O1-C2-C3 169°; O1-C2-C3-C4 -67°; C2-C3-C4-Cl5 168°; C2-C3-N6-C7 174°; C3-N6-C7-C8 171°", "relative_energy_kj_per_mol": 20.0}
{"conformer": "5", "shape": "H22-O1-C2-C3 -88°; O1-C2-C3-C4 54°; C2-C3-C4-Cl5 41°; C2-C3-N6-C7 -70°; C3-N6-C7-C8 172°", "relative_energy_kj_per_mol": 23.9}